## Calculated vibrations of Cn1c(O)nnc1C[C@H](/C=N\O)S(N)(=O)=O, C6H11N5O4S (isolated molecules, harmonic)

Harmonic vibrations (cm^-1): 19, 56, 63, 77, 88, 99, 161, 176, 179, 212, 233, 254, 289, 301, 351, 355, 386, 406, 424, 464, 483, 510, 517, 560, 572, 648, 654, 710, 721, 730, 764, 793, 814, 881, 904, 923, 966, 1013, 1039, 1085, 1108, 1135, 1163, 1173, 1191, 1204, 1234, 1243, 1299, 1320, 1338, 1359, 1386, 1417, 1441, 1469, 1486, 1510, 1523, 1566, 1605, 1620, 1624, 1703, 3062, 3073, 3085, 3126, 3145, 3172, 3199, 3374, 3615, 3814, 3836
Zero-point energy: 535 kJ/mol
Entropy at 298.15 K (vibrations below 60 cm^-1 counted as 60): 535.2 J/(mol K)
Rotational constants (GHz): 0.717, 0.352, 0.260